Proton affinities of FC(F)CC(F)C1CO1 (computed, isolated molecules, 298.15 K, ±2 kJ/mol):

ion formed: atom; proton affinity (kJ/mol)
FC(F)CC(F)C1C[OH+]1: O; 791.9